Geometry (calculated, gas phase, Å, at the energy minimum)

37
C14H21NO
C 3.2164 -1.4260 -1.6043
H 1.1517 1.7408 2.6301
C 0.4570 0.6325 0.9388
H -0.6212 -1.8289 1.1397
H 1.0142 -0.4121 -5.0303
H 0.0466 2.6354 1.6115
C 0.7255 0.6809 -3.2411
H 2.2258 1.7470 0.3959
H -0.2338 0.9464 -5.0976
C 0.2257 1.6505 2.0558
H 0.9860 -0.2278 1.3603
H -1.8710 1.7071 2.5699
C -1.4308 -1.1002 1.0140
C 1.3911 1.2563 -0.1110
H 2.6031 -1.6295 -3.6717
H -0.3011 -0.5414 3.5275
C 1.6755 -0.0123 -2.3874
H -0.7900 1.9085 3.9247
H -2.1329 -2.0620 -0.8003
H -2.9587 -2.6054 0.6630
N -1.1682 -0.0548 3.3447
C 0.4905 0.3876 -4.5248
H -0.6140 -0.1928 -0.7290
H 0.8509 2.0308 -0.6590
C -0.8311 0.1106 0.2990
H -2.2946 -1.7270 2.8700
H -2.9166 -0.2037 2.2740
C 2.5247 -1.1267 -2.7240
H -1.5733 0.9153 0.2322
H 0.1724 1.4920 -2.7822
O 2.8731 -0.5892 -0.5857
C -2.5231 -1.7388 0.1645
C -0.9391 1.3410 3.0036
H 3.9600 -2.1658 -1.3729
C 1.9338 0.2705 -1.0768
H -3.3263 -1.0231 -0.0219
C -1.9982 -0.7859 2.4006

Structure: C=Cc1ccoc1C[C@H]1CCNC[C@@H](C)C1